Proton affinities of CN(C)c1ncc(C(F)(F)F)cn1 (calculated, gas phase, 298.15 K, from a machine-learned potential, ±0.6 kcal/mol):

| ion formed | atom | proton affinity (kcal/mol) |
| --- | --- | --- |
| CN(C)c1ncc(C(F)(F)F)c[nH+]1 | N | 218.3 |
| C[NH+](C)c1ncc(C(F)(F)F)cn1 | N | 210.9 |